A distorted molecule, calculated positions (bohr) and forces (hartree/bohr, ±0.00018). Atoms in the order of the SMILES, hydrogens last

**CS(=O)(=O)/C=C\C(=O)OCBr**

Energy above the relaxed shape: 0.0053 hartree

Positions:
C1 4.136 -2.303 -1.463
S2 3.684 0.099 0.844
O3 5.910 0.343 2.326
O4 2.507 2.140 -0.426
C5 1.347 -1.327 2.835
C6 -1.120 -1.164 2.451
C7 -2.253 -0.039 0.114
O8 -1.996 -0.979 -1.968
O9 -3.526 2.103 0.632
C10 -4.693 3.238 -1.488
Br11 -7.935 1.757 -2.199
H12 5.585 -1.640 -2.738
H13 2.449 -2.648 -2.479
H14 4.843 -3.990 -0.586
H15 2.155 -2.113 4.598
H16 -2.443 -1.781 3.846
H17 -3.476 3.107 -3.124
H18 -5.064 5.152 -0.916

Forces:
C1 0.0200 0.0075 0.0085
S2 -0.0167 -0.0406 -0.0080
O3 0.0077 0.0060 0.0049
O4 -0.0035 0.0237 -0.0050
C5 0.0196 0.0006 0.0195
C6 -0.0043 0.0107 -0.0106
C7 0.0135 -0.0109 -0.0174
O8 -0.0087 0.0122 0.0207
O9 -0.0022 -0.0092 -0.0047
C10 0.0050 0.0044 0.0083
Br11 -0.0009 -0.0029 -0.0022
H12 0.0039 0.0058 -0.0032
H13 -0.0196 -0.0005 -0.0064
H14 0.0009 -0.0076 0.0075
H15 -0.0071 0.0039 -0.0142
H16 -0.0049 -0.0054 0.0068
H17 -0.0025 -0.0021 -0.0031
H18 -0.0002 0.0044 -0.0013